A relaxed molecule, calculated positions (Å). Atoms in the order of the SMILES, hydrogens last

# CO/C(Cc1ccco1)=N\CC(C)(C)C

34
CO/C(Cc1ccco1)=N\CC(C)(C)C
C -2.95 -0.42 1.33
O -1.79 -0.69 0.55
C -1.08 0.34 0.02
C -1.45 1.75 0.39
C -1.02 2.07 1.78
C -0.03 1.59 2.57
C -0.13 2.31 3.81
C -1.17 3.16 3.66
O -1.73 3.03 2.43
N -0.10 0.12 -0.74
C 0.24 -1.27 -1.02
C 1.48 -1.37 -1.91
C 1.76 -2.85 -2.16
C 1.23 -0.67 -3.24
C 2.67 -0.73 -1.20
H -3.73 0.04 0.72
H -3.30 -1.39 1.67
H -2.72 0.21 2.18
H -0.96 2.40 -0.33
H -2.53 1.92 0.30
H 0.68 0.83 2.30
H 0.50 2.21 4.68
H -1.62 3.89 4.31
H -0.60 -1.77 -1.52
H 0.42 -1.81 -0.09
H 2.65 -2.98 -2.78
H 0.93 -3.33 -2.67
H 1.94 -3.38 -1.22
H 2.11 -0.72 -3.88
H 0.40 -1.13 -3.77
H 0.98 0.38 -3.07
H 2.47 0.32 -0.99
H 3.57 -0.79 -1.83
H 2.88 -1.24 -0.26